# Computed bond dissociation enthalpies of CC(=O)C(=O)C[N+](=O)[O-] (gas phase, 298.15 K, machine-learned potential, ±2 kJ/mol)

bond: radicals formed; bond dissociation enthalpy (kJ/mol)
C-H: CC(=O)C(=O)[CH][N+](=O)[O-] + hydrogen atom, [H]; 406.6
C-H: [CH2]C(=O)C(=O)C[N+](=O)[O-] + hydrogen atom, [H]; 399.1
C-C: methyl radical, [CH3] + O=[C]C(=O)C[N+](=O)[O-]; 354.5
C-C: CC(=O)[C]=O + [CH2][N+](=O)[O-]; 332.7
C-C: acetyl radical, C[C]=O + O=[C]C[N+](=O)[O-]; 312.6
C-N: [CH2]C(=O)C(C)=O + O=[N+][O-]; 206.0